# Computed geometry and vibrations (isolated molecules, Å, at the energy minimum)

## CS(=O)(=O)c1cc([SiH3])n[nH]1, C4H8N2O2SSi

18
CS(=O)(=O)c1cc([SiH3])n[nH]1 C4H8N2O2SSi
Si -2.7089 -2.1561 -0.6331
H -2.8303 -2.6841 0.7387
H 0.9392 1.6719 2.2542
H 2.3423 2.6726 1.7809
C -1.2151 -1.0432 -0.6646
S 2.0795 0.8655 0.3638
O 2.8136 -0.0618 1.1633
C -0.2402 -0.8245 0.3358
H -0.1721 -1.2711 1.3116
H -3.9170 -1.3903 -0.9824
C 1.4668 2.1335 1.4248
C 0.6355 0.0807 -0.2223
H 0.8167 2.7915 0.8556
H -2.5438 -3.2738 -1.5776
H 0.6265 0.9514 -2.1407
O 2.6674 1.4920 -0.7850
N -0.9353 -0.3125 -1.7591
N 0.1752 0.3582 -1.4635

Harmonic vibrations (cm^-1): 37, 51, 84, 108, 180, 202, 222, 285, 323, 325, 425, 484, 504, 578, 601, 638, 666, 694, 742, 786, 848, 936, 959, 969, 970, 978, 981, 1027, 1108, 1179, 1180, 1261, 1340, 1356, 1388, 1407, 1458, 1461, 1467, 1542, 2262, 2272, 2274, 3061, 3167, 3179, 3271, 3636
Zero-point energy: 3.402 eV
Entropy at 298.15 K (vibrations below 60 cm^-1 counted as 60): 436.9 J/(mol K)
Rotational constants (GHz): 2.681, 0.505, 0.472

## CS(=O)(=O)c1ccn[nH]1, C4H6N2O2S

15
CS(=O)(=O)c1ccn[nH]1 C4H6N2O2S
H 0.1248 1.3652 -1.8617
N -1.8857 -1.2096 -1.3340
O 0.3945 2.0757 1.2468
H 1.7983 -1.1235 1.1163
H 2.3899 0.2434 2.1053
S 0.2647 0.6548 1.2954
N -1.3745 -0.9288 -0.1348
H -1.5737 -0.3370 -3.2023
O -0.4296 0.0025 2.3679
C 1.8806 -0.0430 1.1875
C -1.3233 -0.3226 -2.1564
C -0.4513 0.5444 -1.4760
H 2.3872 0.3756 0.3227
C -0.5195 0.1184 -0.1668
H -1.6824 -1.4156 0.6901

Harmonic vibrations (cm^-1): 59, 118, 157, 217, 295, 320, 347, 428, 503, 569, 596, 658, 707, 785, 818, 904, 934, 970, 979, 1014, 1052, 1130, 1176, 1237, 1282, 1334, 1356, 1389, 1442, 1459, 1461, 1479, 1561, 3061, 3166, 3179, 3264, 3283, 3648
Zero-point energy: 2.997 eV
Entropy at 298.15 K (vibrations below 60 cm^-1 counted as 60): 378.4 J/(mol K)
Rotational constants (GHz): 3.143, 1.060, 0.963

## C[S@](=O)c1cc(-c2ccc(Cl)cc2)n[nH]1, C10H9ClN2OS

24
C[S@](=O)c1cc(-c2ccc(Cl)cc2)n[nH]1 C10H9ClN2OS
C -4.2786 0.5191 -0.6578
C 2.5822 0.0926 -0.4733
H -4.0725 -0.4866 -0.2956
C 1.4168 -0.3516 0.1567
H 0.5594 -1.9222 1.3509
C 3.7494 -0.6534 -0.4129
H -1.3543 2.9816 -0.7547
H -1.4128 -0.7530 1.1170
H -3.8443 0.6801 -1.6415
C 0.1873 0.4453 0.0862
C 2.6096 -2.3177 0.9175
S -3.5573 1.7027 0.4855
N -1.0685 2.0819 -0.4027
H -5.3494 0.7082 -0.6693
C -1.8710 1.2131 0.2398
H 2.6319 -3.2536 1.4553
O -3.6416 3.0354 -0.1607
C 3.7538 -1.8560 0.2830
N 0.1893 1.6420 -0.5099
Cl 5.2071 -2.7923 0.3603
H 4.6501 -0.3109 -0.9004
H 2.5637 1.0286 -1.0117
C -1.0974 0.1276 0.5873
C 1.4471 -1.5609 0.8508

Harmonic vibrations (cm^-1): 12, 37, 62, 75, 103, 175, 191, 218, 234, 291, 300, 344, 382, 394, 411, 476, 506, 516, 555, 615, 640, 685, 694, 712, 731, 753, 803, 837, 856, 949, 962, 964, 975, 991, 1008, 1034, 1060, 1103, 1121, 1123, 1171, 1199, 1199, 1282, 1303, 1324, 1332, 1384, 1435, 1450, 1467, 1470, 1481, 1535, 1568, 1621, 1653, 3045, 3154, 3162, 3191, 3205, 3214, 3218, 3268, 3630
Zero-point energy: 4.765 eV
Entropy at 298.15 K (vibrations below 60 cm^-1 counted as 60): 494.7 J/(mol K)
Rotational constants (GHz): 2.132, 0.161, 0.153

## C[S@](=O)c1cc(-c2ccc([N+](=O)[O-])cc2)n[nH]1, C10H9N3O3S

26
C[S@](=O)c1cc(-c2ccc([N+](=O)[O-])cc2)n[nH]1 C10H9N3O3S
N 0.9043 3.2377 3.9321
H -2.5541 -2.2891 -3.1522
C -1.9540 -1.8763 -3.9596
C 0.2449 -0.6241 -0.2029
N 0.2421 -1.9284 0.0923
H 0.4404 -1.0846 2.4282
H 0.4385 2.0616 -0.4757
O 0.9730 2.8294 5.0820
C 0.4169 0.3730 0.8586
O 0.9640 4.4145 3.6056
H -2.2694 -2.2733 -4.9216
H 0.7304 0.6073 4.2410
O -0.2651 -3.8516 -3.4747
H 0.0356 0.5150 -2.1314
H -1.9937 -0.7885 -3.9650
H 0.7215 3.7326 1.3345
C 0.4969 1.7330 0.5520
C 0.5021 -0.0324 2.1945
S -0.2483 -2.3900 -3.7255
C 0.6629 0.9008 3.2055
H 0.0352 -3.5480 -1.1593
C 0.6573 2.6789 1.5537
N 0.0617 -2.5437 -1.0785
C -0.0501 -1.6843 -2.1092
C 0.0700 -0.4137 -1.5910
C 0.7370 2.2440 2.8665

Harmonic vibrations (cm^-1): 15, 36, 55, 62, 72, 100, 169, 184, 210, 232, 265, 290, 335, 372, 387, 414, 464, 500, 508, 536, 546, 624, 638, 683, 694, 702, 720, 733, 771, 808, 849, 866, 882, 949, 964, 976, 984, 1005, 1008, 1033, 1061, 1104, 1123, 1134, 1172, 1199, 1201, 1285, 1317, 1333, 1344, 1384, 1385, 1438, 1450, 1467, 1473, 1480, 1537, 1569, 1585, 1653, 1654, 3045, 3154, 3163, 3199, 3215, 3236, 3237, 3268, 3626
Zero-point energy: 5.092 eV
Entropy at 298.15 K (vibrations below 60 cm^-1 counted as 60): 522.7 J/(mol K)
Rotational constants (GHz): 1.835, 0.144, 0.136

## C[S@](=O)c1cc(-c2ccncc2)[nH]n1, C9H9N3OS

23
C[S@](=O)c1cc(-c2ccncc2)[nH]n1 C9H9N3OS
N -3.5249 0.8929 2.4954
S 2.4901 -0.1900 -2.8108
H 3.9758 -1.3950 -1.4034
C -1.3942 0.1035 0.8367
C 1.3393 -0.5079 -1.4912
H -2.0437 1.7410 -0.4076
N 0.2717 -1.5250 0.0018
C -1.6761 -0.5694 2.0251
C 0.3879 0.4078 -1.0179
H 3.9457 0.3598 -1.0164
C 3.9686 -0.3850 -1.8086
H -2.9762 -0.6558 3.7290
C -3.2417 1.5382 1.3601
O 2.3446 1.2514 -3.1156
H -1.0693 -1.3977 2.3647
C -2.2067 1.1869 0.5055
H -0.0148 -2.3110 0.5567
H 0.2577 1.4252 -1.3387
C -0.2946 -0.2916 -0.0385
C -2.7431 -0.1430 2.8051
H 4.8196 -0.2249 -2.4658
H -3.8808 2.3776 1.1196
N 1.2648 -1.6880 -0.8853

Harmonic vibrations (cm^-1): 27, 37, 76, 86, 145, 173, 229, 246, 303, 328, 354, 380, 410, 440, 510, 534, 563, 674, 691, 693, 696, 700, 751, 830, 846, 877, 952, 973, 980, 982, 993, 1005, 1009, 1064, 1091, 1111, 1116, 1176, 1199, 1245, 1249, 1308, 1327, 1358, 1400, 1436, 1438, 1454, 1469, 1480, 1523, 1592, 1612, 1657, 3046, 3159, 3161, 3175, 3180, 3193, 3206, 3282, 3666
Zero-point energy: 4.703 eV
Entropy at 298.15 K (vibrations below 60 cm^-1 counted as 60): 466.4 J/(mol K)
Rotational constants (GHz): 1.967, 0.274, 0.249